## Reaction thermochemistry (computed, gas phase, 298.15 K, ±1.8 kJ/mol)

reaction                                                                  ΔH (kJ/mol)
C#CC(Cl)B(O)O + hydrogen chloride, Cl → C#CCB(O)O + chlorine, ClCl        95.8
acetylene, C#C + CCB(O)O → C#CCB(O)O + methane, C                         -46.5
C=CCB(O)O → C#CCB(O)O + hydrogen, [H][H]                                  159.1
propyne, C#CC + CB(O)O → C#CCB(O)O + methane, C                           -15.2
aminomethylacetylene, C#CCN + hydrogen bromide, Br → C#CCBr + ammonia, N  -11.7
C=CCBr → C#CCBr + hydrogen, [H][H]                                        181.2
acetylene, C#C + bromoethane, CCBr → C#CCBr + methane, C                  -12.3
C#CC(Cl)Br + hydrogen chloride, Cl → C#CCBr + chlorine, ClCl              94.5